**Geometry, computed (isolated molecules, Å, at the energy minimum)**

21
C10H6F3NO
C 0.4286 0.4312 -0.0688
H -0.8674 1.2815 1.4229
F -3.5090 -2.5413 0.2898
C 0.6527 -0.6649 -0.9044
C -1.5620 -0.6359 0.7839
C -0.2253 -1.7390 -0.8958
C -0.6843 0.4363 0.7752
H 1.5105 -0.6701 -1.5594
H -2.4260 -0.6270 1.4316
F -1.8760 -3.7997 0.9018
C 1.3455 1.5660 -0.0775
F -2.3009 -3.5392 -1.1903
C 2.5501 3.3762 0.1051
H 2.9683 4.3327 0.3691
O 2.3942 1.4969 -0.9187
C -2.2583 -2.9009 -0.0172
H 0.7006 3.1073 1.3468
C -1.3314 -1.7222 -0.0544
C 1.3868 2.7429 0.6057
N 3.1584 2.6523 -0.7980
H -0.0551 -2.5830 -1.5473
SMILES: FC(F)(F)c1ccc(-c2ccno2)cc1

18
C8H5F2NO2
O -0.5601 0.2090 1.9874
O 0.4576 -0.3320 -2.3802
H -1.2755 0.3647 3.9191
N -0.6159 -0.5432 -1.5245
F 3.5208 1.2600 -1.6850
F 3.3955 -0.6855 -2.6711
C -2.6684 -0.4253 2.3597
C 1.4727 0.1839 -1.6713
C -1.0895 -0.2132 0.8053
C -2.3776 -0.6129 0.9744
C -1.5377 0.0716 2.9198
H -3.0254 -0.9878 0.2027
H 2.5314 0.9496 -3.3886
H -3.5928 -0.6317 2.8680
H 1.7208 0.7320 0.4315
C 2.7222 0.4660 -2.4322
C -0.2093 -0.1436 -0.3407
C 1.1313 0.3383 -0.3743
SMILES: FC(F)c1cc(-c2ccco2)no1

14
C5H4ClF2NO
C -0.2543 -1.5970 1.9497
H 0.7399 -1.2592 -0.9054
F -0.3795 0.8323 -3.0562
C -0.2341 -0.5377 0.9193
O -0.7832 0.6455 1.2567
C -0.0584 0.8385 -0.7491
C 0.2451 -0.4872 -0.3468
H -1.2033 -1.6079 2.4758
N -0.6648 1.5155 0.1903
H -0.1303 2.5419 -2.0562
F 1.5522 1.4952 -2.2977
C 0.2198 1.5128 -2.0471
H -0.0700 -2.5633 1.4939
Cl 1.0209 -1.3294 3.1728
SMILES: FC(F)c1cc(CCl)on1

21
C10H7ClFNO
H -0.9496 1.6839 -0.9473
C 0.9995 -0.2975 -1.3586
C -0.5624 0.2701 0.6274
H -0.4072 -0.9695 2.3735
C -2.1055 2.1239 0.7932
C 2.7905 -1.7441 -2.6083
H -2.5873 2.9891 0.3634
H -2.0576 0.3401 3.6787
Cl -3.5541 2.6506 3.0072
C -0.8836 -0.1062 1.9330
C -1.8068 0.6243 2.6678
C 1.8615 -1.4149 -1.4930
F 2.1102 -1.6847 -3.8136
C -2.4090 1.7351 2.0925
O 0.8878 -1.6211 0.4112
H 0.8464 0.5032 -2.0578
N 1.7996 -2.2094 -0.4550
H 3.6078 -1.0263 -2.6595
H 3.1875 -2.7474 -2.4761
C -1.1831 1.3878 0.0658
C 0.4156 -0.4869 -0.1445
SMILES: FCc1cc(-c2ccc(Cl)cc2)on1

14
C5H3F4NO
F -1.7838 1.0982 2.5845
F -2.4521 -0.8787 2.0719
C 0.4968 -0.2110 0.3283
C 0.4224 0.1400 -1.0490
N -0.7695 0.5650 -1.3801
H 1.0807 0.2770 -3.0621
C -1.3872 -0.0820 2.1121
F 2.0726 -1.1740 -2.0681
H 1.3307 -0.5993 0.8815
O -1.5281 0.5210 -0.2197
C 1.4976 0.0841 -2.0772
F -0.5103 -0.5993 2.9705
C -0.7520 0.0524 0.7663
H 2.2822 0.8065 -1.8588
SMILES: FCc1cc(C(F)(F)F)on1